# Computed reaction enthalpies from bond strengths (isolated molecules, 298.15 K, bond dissociation enthalpies in kJ/mol, machine-learned potential, ±2 kJ/mol)

NCC(=O)C=CCCO + O → NCC(=O)O + C=CCCO; broken C-C in NCC(=O)C=CCCO 402.3, O-H in O 496.4; formed C-O in NCC(=O)O 455.2, C-H in C=CCCO 465.8; ΔH 898.7 - 921.0 = -22.3 kJ/mol

NCC(=O)C=CCS + Br → O=C(C=CCS)CBr + N; broken C-N in NCC(=O)C=CCS 338.1, Br-H in Br 364.7; formed C-Br in O=C(C=CCS)CBr 262.6, N-H in N 448.6; ΔH 702.8 - 711.2 = -8.4 kJ/mol

NCC=CC(=O)CCN + [H][H] → C=CC(=O)CCN + CN; broken C-C in NCC=CC(=O)CCN 393.5, H-H in [H][H] 435.4; formed C-H in C=CC(=O)CCN 462.6, C-H in CN 387.8; ΔH 828.9 - 850.4 = -21.5 kJ/mol

NCC=CC(=O)CN + O → NCC(=O)O + C=CCN; broken C-C in NCC=CC(=O)CN 404.3, O-H in O 496.4; formed C-O in NCC(=O)O 455.2, C-H in C=CCN 465.9; ΔH 900.7 - 921.1 = -20.4 kJ/mol

NCC=CC(=O)CO + S → NS + CC=CC(=O)CO; broken N-C in NCC=CC(=O)CO 286.9, S-H in S 380.5; formed N-S in NS 278.6, C-H in CC=CC(=O)CO 355.5; ΔH 667.4 - 634.1 = 33.3 kJ/mol

NCCC(=O)C=CCF + OO → NCCC(=O)C=CO + OCF; broken C-C in NCCC(=O)C=CCF 428.4, O-O in OO 209.5; formed C-O in NCCC(=O)C=CO 499.1, C-O in OCF 431.5; ΔH 637.9 - 930.6 = -292.7 kJ/mol